## Geometry, computed (gas phase, Å, at the energy minimum)

15
C5H8O2
H -2.0790 -0.4804 3.5364
C -1.1074 -0.2128 -0.0510
H -1.5354 0.6920 -0.4855
H 2.5641 0.7612 -0.9990
H 0.4154 0.9999 -1.9506
H 0.5422 -0.7512 -2.2042
H 0.6722 0.8497 1.5034
O 2.2758 0.1290 -1.6633
O 0.9268 0.9580 0.5831
C 0.8695 0.0759 -1.5763
C -1.8045 -0.4053 2.5137
C -1.5288 -0.3299 1.3424
H -1.4744 -1.0675 -0.6216
C 0.4151 -0.1433 -0.1512
H 0.8484 -1.0753 0.2237
SMILES: C#CC[C@H](O)CO

28
C12H14O2
H -2.0463 1.9341 -2.4972
O -1.9925 0.4319 2.7311
C 2.1708 -1.9015 -0.7481
H 4.2136 -2.4656 -0.4104
C -0.9061 1.4619 -0.7325
H -0.8059 2.5164 -0.4689
H -1.2945 -0.3850 0.3365
H 2.0348 -2.5801 -1.5786
H -1.0910 0.2847 3.0295
H 4.4944 -0.8922 1.4892
C 1.1015 -1.0969 -0.3556
C -0.9722 0.6378 0.5449
C 1.2702 -0.2182 0.7111
C 3.3924 -1.8386 -0.0956
H -1.5539 2.2444 1.8212
H -2.4695 -2.2540 -2.7845
C -2.1329 1.2773 -1.6316
C -1.9052 1.2364 1.5763
C 3.5486 -0.9542 0.9700
H -0.0121 1.1822 -1.2891
H -2.9123 1.3103 1.1703
C -2.3735 -1.2479 -2.4589
C -2.2800 -0.1021 -2.0961
O 0.2997 0.6123 1.1952
H 0.1648 -1.1657 -0.8878
H -3.0421 1.5730 -1.1064
H 2.6021 0.5461 2.1943
C 2.4973 -0.1468 1.3717
SMILES: C#CCC[C@H](CO)Oc1ccccc1

19
C6H11BrO
H 0.8795 0.5917 -1.9201
C -0.5393 -1.4711 -0.7315
C 1.6269 0.4682 0.6875
H -0.7746 -1.8817 1.1394
C 0.1318 0.3842 0.7873
H 0.0319 0.7599 2.8616
H 0.5076 -1.7504 -0.8963
C -0.1680 0.7763 -1.6993
H 2.0724 0.5893 1.6720
H -1.5881 0.5164 2.0012
Br -0.3362 2.7043 -1.5041
H -1.6937 0.2659 -0.2955
C -0.6397 0.0371 -0.4618
H 2.0495 -0.4273 0.2283
H -1.0964 -1.7202 -1.6338
C -0.5083 0.5543 1.9475
O -1.1078 -2.2349 0.3087
H -0.7695 0.5172 -2.5650
H 1.9219 1.3209 0.0741
SMILES: C=C(C)[C@H](CO)CBr